Relaxed molecules, computed positions (bohr). Atoms in no particular order

atom x y z
C1 2.975 -2.611 2.035
C2 -0.149 0.982 2.255
C3 -1.561 3.116 -1.497
C4 -0.023 1.573 -2.965
C5 -3.068 5.177 -2.727
H6 0.028 1.809 -4.990
H7 -0.920 -4.747 -1.205
H8 -2.812 4.041 2.246
H9 3.012 -6.511 3.178
C10 1.678 -5.174 2.372
F11 -5.161 5.725 -1.426
H12 -0.197 0.763 4.284
H13 4.652 -2.957 0.885
F14 -1.732 7.325 -2.909
S15 0.586 -6.644 -0.477
Br16 -0.992 -4.943 4.941
F17 -3.774 4.557 -5.073
H18 2.649 -1.466 -2.945
C19 1.446 -0.268 -1.806
H20 3.598 -1.981 3.896
C21 -1.622 2.830 1.113
C22 1.391 -0.597 0.810

Bonds of each atom but hydrogen, with their lengths:
C1: C10 2.892, H13 2.063, H20 2.061, C22 2.840
C2: H12 2.041, C21 2.625, C22 2.637
C3: C4 2.627, C5 2.834, C21 2.626
C4: C3 2.627, H6 2.039, C19 2.625
C5: C3 2.834, F11 2.525, F14 2.536, F17 2.527
C10: C1 2.892, H9 2.053, S15 3.387, Br16 3.712
F11: C5 2.525
F14: C5 2.536
S15: H7 2.529, C10 3.387
Br16: C10 3.712
F17: C5 2.527
C19: C4 2.625, H18 2.044, C22 2.637
C21: C2 2.625, C3 2.626, H8 2.041
C22: C1 2.840, C2 2.637, C19 2.637

Aromatic bonds: C2:C21, C2:C22, C3:C4, C3:C21, C4:C19, C19:C22

C10 [C@H]: H9, S15, Br16 anticlockwise seen from C1

SMILES: FC(F)(F)c1ccc(C[C@H](S)Br)cc1

Atoms in the order of the SMILES: F17, C5, F11, F14, C3, C4, C19, C22, C1, C10, S15, Br16, C2, C21

---

atom x y z
C1 -6.149 -4.175 2.205
C2 0.498 2.155 -0.070
H3 -7.789 -5.185 2.879
H4 -3.579 1.693 2.271
C5 -3.758 -0.295 1.851
O6 3.195 5.549 -0.932
H7 -1.066 3.218 -0.895
H8 -0.746 -5.071 -1.157
H9 -4.500 -7.416 0.392
C10 -5.867 -1.622 2.714
N11 2.987 1.922 -6.214
H12 5.226 1.878 1.829
C13 5.231 1.552 -0.202
C14 -4.299 -5.426 0.809
H15 -7.288 -0.628 3.792
H16 5.108 -0.467 -0.575
H17 0.639 2.612 1.939
O18 0.216 -0.461 -0.460
C19 -1.928 -1.569 0.464
H20 4.951 5.952 -1.214
C21 2.883 2.370 -4.078
C22 -2.195 -4.137 -0.062
O23 7.491 2.630 -1.145
H24 7.787 1.981 -2.814
C25 2.956 2.936 -1.328

Bonds of each atom but hydrogen, with their lengths:
C1: H3 2.041, C10 2.618, C14 2.634
C2: H7 2.063, H17 2.065, O18 2.660, C25 2.870
C5: H4 2.040, C10 2.637, C19 2.626
O6: H20 1.824, C25 2.654
C10: C1 2.618, C5 2.637, H15 2.042
N11: C21 2.185
C13: H12 2.057, H16 2.057, O23 2.676, C25 2.891
C14: C1 2.634, H9 2.043, C22 2.617
O18: C2 2.660, C19 2.584
C19: C5 2.626, O18 2.584, C22 2.635
C21: N11 2.185, C25 2.809
C22: H8 2.042, C14 2.617, C19 2.635
O23: C13 2.676, H24 1.815
C25: C2 2.870, O6 2.654, C13 2.891, C21 2.809

Triple bond: N11#C21
Aromatic bonds: C1:C10, C1:C14, C5:C10, C5:C19, C14:C22, C19:C22

SMILES: N#C[C@](O)(CO)COc1ccccc1

Atoms in the order of the SMILES: N11, C21, C25, O6, C13, O23, C2, O18, C19, C22, C14, C1, C10, C5

---

atom x y z
H1 -2.101 2.343 3.769
C2 1.396 3.118 1.916
C3 -0.535 1.256 2.993
C4 -3.139 -4.006 -2.713
H5 3.306 0.085 0.017
C6 -1.469 -0.591 1.043
N7 5.404 3.521 -0.411
H8 7.159 2.807 -0.648
H9 -2.746 -7.382 -4.935
C10 -3.847 -1.466 -2.772
H11 4.658 3.766 -2.155
C12 -1.587 -4.808 -0.743
C13 1.922 5.244 3.802
C14 -4.070 -5.829 -4.681
H15 -4.325 -4.895 -6.496
H16 -5.884 -6.637 -4.134
O17 3.913 6.703 3.271
C18 -0.767 -3.127 1.104
H19 -1.010 -6.768 -0.653
C20 3.815 1.783 1.069
C21 -3.031 0.210 -0.924
H22 4.890 1.197 2.726
H23 0.314 0.246 4.577
H24 4.780 6.002 1.778
O25 0.625 5.627 5.628
H26 -5.057 -0.797 -4.279
H27 0.570 4.025 0.245
H28 0.437 -3.798 2.618
H29 -3.624 2.168 -1.008

Bonds of each atom but hydrogen, with their lengths:
C2: C3 2.891, C13 2.890, C20 2.890, H27 2.073
C3: H1 2.058, C2 2.891, C6 2.844, H23 2.062
C4: C10 2.637, C12 2.633, C14 2.840
C6: C3 2.844, C18 2.632, C21 2.636
N7: H8 1.909, H11 1.913, C20 2.781
C10: C4 2.637, C21 2.625, H26 2.045
C12: C4 2.633, C18 2.629, H19 2.045
C13: C2 2.890, O17 2.525, O25 2.272
C14: C4 2.840, H9 2.057, H15 2.057, H16 2.060
O17: C13 2.525, H24 1.863
C18: C6 2.632, C12 2.629, H28 2.047
C20: C2 2.890, H5 2.061, N7 2.781, H22 2.060
C21: C6 2.636, C10 2.625, H29 2.048
O25: C13 2.272

Double bond: C13=O25
Aromatic bonds: C4:C10, C4:C12, C6:C18, C6:C21, C10:C21, C12:C18

C2 [C@H]: H27, C20, C13 anticlockwise seen from C3

SMILES: Cc1ccc(C[C@H](CN)C(=O)O)cc1

Atoms in the order of the SMILES: C14, C4, C10, C21, C6, C3, C2, C20, N7, C13, O25, O17, C18, C12

---

atom x y z
C1 -1.369 2.256 1.333
C2 2.808 -1.517 -6.178
H3 -0.726 -1.468 -8.127
N4 -0.336 -2.043 2.712
H5 -0.025 -3.827 2.095
H6 3.678 -1.011 0.105
H7 -1.670 -2.153 4.088
H8 0.451 1.151 6.185
S9 -3.194 2.935 4.189
C10 -0.603 2.903 6.383
H11 0.561 2.917 1.620
H12 0.595 4.531 5.997
O13 -4.749 0.650 4.727
H14 -3.186 -0.946 -4.148
H15 -3.376 -1.061 0.269
C16 0.084 -0.926 -1.757
C17 -1.409 -0.551 0.646
C18 2.715 -1.094 -1.694
F19 4.130 -1.817 -8.324
C20 -1.147 -1.056 -4.080
H21 -1.429 3.072 8.257
C22 0.204 -1.350 -6.316
C23 4.097 -1.396 -3.907
H24 -2.234 3.352 -0.181
H25 6.132 -1.545 -3.890

Bonds of each atom but hydrogen, with their lengths:
C1: S9 3.457, H11 2.060, C17 2.890, H24 2.060
C2: F19 2.538, C22 2.613, C23 2.614
N4: H5 1.913, H7 1.920, C17 2.765
S9: C1 3.457, C10 3.395, O13 2.816
C10: H8 2.054, S9 3.395, H12 2.058, H21 2.055
O13: S9 2.816
C16: C17 2.854, C18 2.637, C20 2.632
C17: C1 2.890, N4 2.765, H15 2.067, C16 2.854
C18: H6 2.042, C16 2.637, C23 2.626
F19: C2 2.538
C20: H14 2.043, C16 2.632, C22 2.629
C22: C2 2.613, H3 2.039, C20 2.629
C23: C2 2.614, C18 2.626, H25 2.041

Double bond: S9=O13
Aromatic bonds: C2:C22, C2:C23, C16:C18, C16:C20, C18:C23, C20:C22

C17 [C@H]: H15, N4, C16 anticlockwise seen from C1

SMILES: C[S@](=O)C[C@H](N)c1ccc(F)cc1

Atoms in the order of the SMILES: C10, S9, O13, C1, C17, N4, C16, C20, C22, C2, F19, C23, C18

---

atom x y z
O1 1.135 -0.298 1.308
C2 -0.431 6.057 3.245
H3 -2.782 -2.040 -2.621
C4 1.402 -6.348 -0.955
C5 0.974 -1.922 -0.826
H6 1.318 2.781 4.915
S7 5.752 -3.924 0.596
C8 -1.664 -3.059 -1.230
C9 -1.553 7.067 1.085
H10 5.401 -1.810 1.939
H11 2.229 -8.211 -0.846
C12 -1.206 -5.836 -1.958
H13 -1.258 -6.091 -4.007
C14 0.443 3.592 3.257
C15 -0.919 3.080 -1.065
H16 -2.647 -2.958 0.577
C17 -1.785 5.570 -1.051
H18 1.685 -0.909 -2.483
H19 -2.234 8.991 1.078
C20 2.595 -4.211 -0.334
C21 0.204 2.096 1.098
H22 -0.240 7.198 4.929
H23 -2.654 6.326 -2.739
H24 -1.140 1.952 -2.748
H25 -2.624 -7.099 -1.163

Bonds of each atom but hydrogen, with their lengths:
O1: C5 2.686, C21 2.577
C2: C9 2.635, C14 2.615, H22 2.043
C4: H11 2.041, C12 2.841, C20 2.525
C5: O1 2.686, C8 2.901, H18 2.068, C20 2.848
S7: H10 2.529, C20 3.304
C8: H3 2.055, C5 2.901, C12 2.907, H16 2.060
C9: C2 2.635, C17 2.619, H19 2.041
C12: C4 2.841, C8 2.907, H13 2.065, H25 2.059
C14: C2 2.615, H6 2.043, C21 2.638
C15: C17 2.636, C21 2.628, H24 2.038
C17: C9 2.619, C15 2.636, H23 2.044
C20: C4 2.525, C5 2.848, S7 3.304
C21: O1 2.577, C14 2.638, C15 2.628

Double bond: C4=C20
Aromatic bonds: C2:C9, C2:C14, C9:C17, C14:C21, C15:C17, C15:C21

SMILES: SC1=CCC[C@H]1Oc1ccccc1

Atoms in the order of the SMILES: S7, C20, C4, C12, C8, C5, O1, C21, C15, C17, C9, C2, C14

---

atom x y z
H1 1.441 1.896 -5.354
F2 3.349 -3.965 -5.122
H3 -6.199 0.382 6.132
C4 -2.094 0.550 3.194
H5 -0.349 -0.889 -4.908
H6 -0.505 1.309 6.883
O7 -0.253 0.310 -0.499
H8 -3.791 0.139 2.112
O9 4.037 0.360 -0.827
C10 3.522 -1.504 -5.832
C11 -4.460 0.774 7.131
H12 5.419 -0.846 -5.399
C13 1.470 -0.002 -4.555
C14 -2.256 0.917 5.904
F15 3.174 -1.422 -8.374
H16 -4.570 1.048 9.149
C17 1.989 0.230 -1.762
N18 0.071 0.714 2.129

Bonds of each atom but hydrogen, with their lengths:
F2: C10 2.567
C4: H8 2.054, C14 2.740, N18 2.418
O7: C17 2.575, N18 2.679
O9: C17 2.255
C10: F2 2.567, H12 2.054, C13 2.846, F15 2.567
C11: H3 2.043, C14 2.527, H16 2.039
C13: H1 2.060, H5 2.054, C10 2.846, C17 2.850
C14: C4 2.740, H6 2.044, C11 2.527
F15: C10 2.567
C17: O7 2.575, O9 2.255, C13 2.850
N18: C4 2.418, O7 2.679

Double bonds: C4=N18, O9=C17, C11=C14

C4=N18 E: C14 and O7 on opposite sides

SMILES: C=C/C=N/OC(=O)CC(F)F

Atoms in the order of the SMILES: C11, C14, C4, N18, O7, C17, O9, C13, C10, F2, F15